# Reaction thermochemistry (computed, isolated molecules, 298.15 K, ±0.6 to 1.3 kcal/mol)

reaction: type | heat of reaction (kcal/mol) | ΔG (kcal/mol)
- CS(=O)(=O)C1CCNN1 + chlorine (ClCl) → CS(=O)(=O)C1(Cl)CCNN1 + hydrogen chloride (Cl): chlorination of a saturated carbon | -28.4 | -27.7
- CS(=O)(=O)C1CCNN1 + chlorine (ClCl) → CS(=O)(=O)C1CC(Cl)NN1 + hydrogen chloride (Cl): chlorination of a saturated carbon | -28.8 | -28.1
- CS(=O)(=O)C1CCNO1 + chlorine (ClCl) → CS(=O)(=O)C1(Cl)CCNO1 + hydrogen chloride (Cl): chlorination of a saturated carbon | -28.1 | -27.4
- CS(=O)(=O)C1CCNO1 + chlorine (ClCl) → CS(=O)(=O)C1CC(Cl)NO1 + hydrogen chloride (Cl): chlorination of a saturated carbon | -29.2 | -28.6
- CS(=O)(=O)C1CCOCC1SCc1cncc2nc(S)ccc12 + chlorine (ClCl) → CS(=O)(=O)C1CCOC(Cl)C1SCc1cncc2nc(S)ccc12 + hydrogen chloride (Cl): chlorination of a saturated carbon | -33.9 | -33.2
- CS(=O)(=O)C1CCOCC1SCc1cncc2nc(S)ccc12 + hydrogen peroxide (OO) → CS(=O)(=O)C1CCOCC1S(=O)Cc1cncc2nc(S)ccc12 + water (O): oxidation of the sulfur atom with hydrogen peroxide | -49.5 | -48.2
- CS(=O)(=O)C1CCOCC1SCc1cncc2nc(S)ccc12 + chlorine (ClCl) → CS(=O)(=O)C1CCOCC1SCc1c(Cl)ncc2nc(S)ccc12 + hydrogen chloride (Cl): chlorination of the aromatic ring | -27.6 | -27.4
- CS(=O)(=O)C1CCOCC1SCc1cncc2nc(S)ccc12 + nitric acid (O[N+](=O)[O-]) → CS(=O)(=O)C1CCOCC1SCc1cncc2nc(S)cc([N+](=O)[O-])c12 + water (O): nitration of the aromatic ring with nitric acid | -21.3 | -19.6
- CS(=O)(=O)C1CCSCC1SCC#N + chlorine (ClCl) → CS(=O)(=O)C1CCSCC1SC(Cl)C#N + hydrogen chloride (Cl): chlorination of a saturated carbon | -22.6 | -22.0
- CS(=O)(=O)C1CCSCC1SCC#N + hydrogen peroxide (OO) → CS(=O)(=O)C1CCSCC1S(=O)CC#N + water (O): oxidation of the sulfur atom with hydrogen peroxide | -49.3 | -47.5
- CS(=O)(=O)C1CCSCC1SCC#N + hydrogen peroxide (OO) → CS(=O)(=O)C1CCS(=O)CC1SCC#N + water (O): oxidation of the sulfur atom with hydrogen peroxide | -50.1 | -48.9
- CS(=O)(=O)C1CCSCC1SCC#N + methane (C) → acetonitrile (CC#N) + CSC1CSCCC1S(C)(=O)=O: exchange of groups with methane | -0.2 | -2.1
- CS(=O)(=O)C1CCSO1 + chlorine (ClCl) → CS(=O)(=O)C1OSCC1Cl + hydrogen chloride (Cl): chlorination of a saturated carbon | -26.4 | -25.8
- CS(=O)(=O)C1CCSO1 + chlorine (ClCl) → CS(=O)(=O)C1CC(Cl)SO1 + hydrogen chloride (Cl): chlorination of a saturated carbon | -27.1 | -26.5